Molecules in contact (computed, gas phase, best geometry found, against the relaxed molecules far apart, machine-learned potential, ±0.1 kcal/mol)

pair: interaction energy (kcal/mol)
COCOC[SiH3] with c1ccoc1 (furan): -3.3
COCC(C)=O with NC=O (formamide): -8.9
N#CCC(=N)N with NC=O (formamide): -9.7